# Enthalpies of isomers of C8H16N2O2 (computed, gas phase, 298.15 K, from a machine-learned potential, ±0.2 kcal/mol)

isomer: ΔH relative to the lowest isomer listed (kcal/mol)
OCC[C@H]1CC[C@H](/C=N\O)CN1: 0.0
OCC[C@H]1CC[C@H](/C=N/O)CN1: 0.4